Calculated bond lengths and angles of C=CN[C@@H](C=C)S(C)(=O)=O (gas phase, atoms numbered as in the SMILES, hydrogens last):

| bond | length (Å) |
| --- | --- |
| C1=C2 | 1.336 |
| C2-N3 | 1.399 |
| N3-C4 | 1.442 |
| C4-C5 | 1.501 |
| C5=C6 | 1.330 |
| C4-S7 | 1.807 |
| S7-C8 | 1.764 |
| S7=O9 | 1.437 |
| S7=O10 | 1.432 |

| angle | value (degrees) |
| --- | --- |
| C1-C2-N3 | 127.1 |
| C2-N3-C4 | 117.9 |
| N3-C4-C5 | 115.3 |
| N3-C4-S7 | 108.0 |
| C5-C4-S7 | 109.3 |
| C4-C5-C6 | 123.8 |
| C4-S7-C8 | 104.9 |
| C4-S7-O9 | 106.7 |
| C4-S7-O10 | 107.1 |
| C8-S7-O9 | 107.7 |
| C8-S7-O10 | 108.9 |
| O9-S7-O10 | 120.5 |